Relaxed molecules: computed positions (Å); atoms in the order of the SMILES, hydrogens last

CCN=C=O

Angles: C1–C2–N3 110°, C2–N3–C4 136°, N3–C4–O5 173°

10
CCN=C=O
C -0.027 -0.781 -1.181
C -0.465 0.181 -0.097
N 0.574 0.304 0.907
C 0.725 0.916 1.931
O 0.995 1.452 2.937
H 0.170 -1.765 -0.761
H 0.881 -0.425 -1.662
H -0.808 -0.873 -1.934
H -0.667 1.164 -0.520
H -1.378 -0.174 0.381

CO/C=C(\c1ccco1)C1CC1

Angles: C1–O2–C3 114°, O2–C3–C4 123°, C3–C4–C5 122°, C3–C4–C10 120°, C5–C4–C10 117°, C4–C5–C6 135°, C4–C5–O9 116°, C6–C5–O9 109°, C5–C6–C7 106°, C6–C7–C8 106°, C7–C8–O9 111°, C5–O9–C8 107°, C4–C10–C11 120°, C4–C10–C12 121°, C11–C10–C12 60°, C10–C11–C12 60°, C10–C12–C11 60°

C3=C4 Z: O2 and C5 on the same side

24
CO/C=C(\c1ccco1)C1CC1
C -0.073 -2.447 -2.510
O -0.304 -1.802 -1.268
C 0.494 -0.726 -1.056
C 0.386 0.053 0.033
C -0.585 -0.207 1.080
C -1.555 -1.149 1.281
C -2.165 -0.841 2.534
C -1.527 0.258 3.006
O -0.564 0.660 2.139
C 1.293 1.218 0.214
C 0.790 2.604 -0.075
C 1.833 1.980 -0.961
H -0.758 -3.287 -2.558
H -0.271 -1.769 -3.341
H 0.954 -2.810 -2.573
H 1.242 -0.527 -1.813
H -1.790 -1.954 0.611
H -2.969 -1.366 3.019
H -1.631 0.849 3.897
H 1.954 1.146 1.069
H 1.086 3.400 0.589
H -0.211 2.682 -0.473
H 2.844 2.350 -0.894
H 1.525 1.683 -1.952